Conformers (computed, gas phase, atoms numbered as in the SMILES, hydrogens last, ±0.1 kcal/mol)

**C#Cc1cccnc1P(C)C**

conformer	shape	energy above the lowest (kcal/mol)
1	N7-C8-P9-C10 -109°	0.00
2	N7-C8-P9-C10 -128°	4.29

**C#Cc1ncccc1CC(=O)O**

conformer	shape	energy above the lowest (kcal/mol)
1	C7-C8-C9-C10 -103°; C8-C9-C10-O11 13°; C9-C10-O12-H19 -179°	0.00
2	C7-C8-C9-C10 73°; C8-C9-C10-O11 -14°; C9-C10-O12-H19 178°	0.27
3	C7-C8-C9-C10 -111°; C8-C9-C10-O11 -154°; C9-C10-O12-H19 179°	0.46
4	C7-C8-C9-C10 90°; C8-C9-C10-O11 -106°; C9-C10-O12-H19 0°	2.17
5	C7-C8-C9-C10 -107°; C8-C9-C10-O11 -164°; C9-C10-O12-H19 -6°	4.25